Computed reaction thermochemistry (isolated molecules, 298.15 K, ±0.03 eV)

| reaction | type | reaction enthalpy (eV) | ΔG (eV) |
| --- | --- | --- | --- |
| FC(F)(F)c1ncc(CCBr)cn1 ⇌ C=Cc1cnc(C(F)(F)F)nc1 + Br | reverse of the addition of hydrogen bromide to the C=C bond | 0.648 | 0.167 |
| C=C + Cc1cnc(C(F)(F)F)nc1 ⇌ C=Cc1cnc(C(F)(F)F)nc1 + C | reverse of the exchange of groups with methane | -0.255 | -0.190 |
| C=Cc1cnc(C(F)(F)F)nc1Cl + Cl ⇌ C=Cc1cnc(C(F)(F)F)nc1 + ClCl | reverse of the chlorination of the aromatic ring | 1.289 | 1.255 |
| FC(F)(F)c1ncc(C(Br)CBr)cn1 ⇌ C=Cc1cnc(C(F)(F)F)nc1 + BrBr | reverse of the addition of bromine to the C=C bond | 1.081 | 0.571 |
| FC(F)(F)c1ncc(CCCl)cn1 ⇌ C=Cc1cnc(C(F)(F)F)nc1 + Cl | reverse of the addition of hydrogen chloride to the C=C bond | 0.556 | 0.085 |
| OCCc1cnc(C(F)(F)F)nc1 ⇌ C=Cc1cnc(C(F)(F)F)nc1 + O | reverse of the addition of water to the C=C bond | 0.337 | -0.143 |
| C=Cc1cnc(C(F)(F)F)nc1[N+](=O)[O-] + O ⇌ C=Cc1cnc(C(F)(F)F)nc1 + O[N+](=O)[O-] | reverse of the nitration of the aromatic ring with nitric acid | 0.989 | 0.931 |
| CC(Br)c1cnc(C(F)(F)F)nc1 ⇌ C=Cc1cnc(C(F)(F)F)nc1 + Br | reverse of the addition of hydrogen bromide to the C=C bond | 0.666 | 0.189 |
| C=Cc1cnc(CCC)nc1 ⇌ C=Cc1cnc(C2CC2)nc1 + [H][H] | reverse of the opening of the three-membered ring with hydrogen | 1.472 | 1.147 |
| C=Cc1cnc(C2CC2)nc1Cl + Cl ⇌ C=Cc1cnc(C2CC2)nc1 + ClCl | reverse of the chlorination of the aromatic ring | 1.346 | 1.309 |
| CC(O)c1cnc(C2CC2)nc1 ⇌ C=Cc1cnc(C2CC2)nc1 + O | reverse of the addition of water to the C=C bond | 0.411 | -0.079 |
| C=Cc1cnc(C(C)C)nc1 ⇌ C=Cc1cnc(C2CC2)nc1 + [H][H] | reverse of the opening of the three-membered ring with hydrogen | 1.527 | 1.189 |
| C=Cc1cnc(C2CC2)nc1[N+](=O)[O-] + O ⇌ C=Cc1cnc(C2CC2)nc1 + O[N+](=O)[O-] | reverse of the nitration of the aromatic ring with nitric acid | 1.107 | 1.050 |
| BrCC(Br)c1cnc(C2CC2)nc1 ⇌ C=Cc1cnc(C2CC2)nc1 + BrBr | reverse of the addition of bromine to the C=C bond | 1.118 | 0.610 |
| CC(Br)c1cnc(C2CC2)nc1 ⇌ C=Cc1cnc(C2CC2)nc1 + Br | reverse of the addition of hydrogen bromide to the C=C bond | 0.689 | 0.211 |
| ClCCc1cnc(C2CC2)nc1 ⇌ C=Cc1cnc(C2CC2)nc1 + Cl | reverse of the addition of hydrogen chloride to the C=C bond | 0.547 | 0.074 |
| CC(O)c1cnc(C=O)nc1 ⇌ C=Cc1cnc(C=O)nc1 + O | reverse of the addition of water to the C=C bond | 0.410 | -0.078 |
| C=Cc1cnc(CO)nc1 ⇌ C=Cc1cnc(C=O)nc1 + [H][H] | reverse of the hydrogenation of the C=O bond | 0.971 | 0.592 |
| CC(Br)c1cnc(C=O)nc1 ⇌ C=Cc1cnc(C=O)nc1 + Br | reverse of the addition of hydrogen bromide to the C=C bond | 0.668 | 0.195 |
| C=Cc1cnc(C=NO)nc1 + O ⇌ C=Cc1cnc(C=O)nc1 + NO | reverse of the oxime formation | 0.694 | 0.594 |
| CCc1cnc(C=O)nc1 ⇌ C=Cc1cnc(C=O)nc1 + [H][H] | reverse of the hydrogenation of the C=C bond | 1.260 | 0.891 |
| C=Cc1cnc(C)nc1 + C=O ⇌ C=Cc1cnc(C=O)nc1 + C | reverse of the exchange of groups with methane | -0.237 | -0.159 |
| O=Cc1ncc(CCO)cn1 ⇌ C=Cc1cnc(C=O)nc1 + O | reverse of the addition of water to the C=C bond | 0.327 | -0.154 |
| C=Cc1cnc(C(O)O)nc1 ⇌ C=Cc1cnc(C=O)nc1 + O | reverse of the hydration of the carbonyl group | 0.406 | -0.088 |
| C=Cc1cnc(CN)nc1[N+](=O)[O-] + O ⇌ C=Cc1cnc(CN)nc1 + O[N+](=O)[O-] | reverse of the nitration of the aromatic ring with nitric acid | 1.095 | 1.034 |
| CC(O)c1cnc(CN)nc1 ⇌ C=Cc1cnc(CN)nc1 + O | reverse of the addition of water to the C=C bond | 0.412 | -0.080 |
| C=Cc1cnc(C(N)Cl)nc1 + Cl ⇌ C=Cc1cnc(CN)nc1 + ClCl | reverse of the chlorination of a saturated carbon | 1.473 | 1.425 |
| NCc1ncc(CCCl)cn1 ⇌ C=Cc1cnc(CN)nc1 + Cl | reverse of the addition of hydrogen chloride to the C=C bond | 0.552 | 0.081 |
| NCc1ncc(CCO)cn1 ⇌ C=Cc1cnc(CN)nc1 + O | reverse of the addition of water to the C=C bond | 0.305 | -0.180 |
| NCc1ncc(C(Br)CBr)cn1 ⇌ C=Cc1cnc(CN)nc1 + BrBr | reverse of the addition of bromine to the C=C bond | 1.112 | 0.607 |
| CC(Br)c1cnc(CN)nc1 ⇌ C=Cc1cnc(CN)nc1 + Br | reverse of the addition of hydrogen bromide to the C=C bond | 0.685 | 0.209 |
| CC(Cl)c1cnc(CN)nc1 ⇌ C=Cc1cnc(CN)nc1 + Cl | reverse of the addition of hydrogen chloride to the C=C bond | 0.589 | 0.116 |
| C=Cc1cnc(Cl)nc1[N+](=O)[O-] + O ⇌ C=Cc1cnc(Cl)nc1 + O[N+](=O)[O-] | reverse of the nitration of the aromatic ring with nitric acid | 1.011 | 0.956 |
| CC(O)c1cnc(Cl)nc1 ⇌ C=Cc1cnc(Cl)nc1 + O | reverse of the addition of water to the C=C bond | 0.417 | -0.069 |
| Clc1ncc(CCBr)cn1 ⇌ C=Cc1cnc(Cl)nc1 + Br | reverse of the addition of hydrogen bromide to the C=C bond | 0.646 | 0.171 |
| C=Cc1cnc(Cl)nc1Cl + Cl ⇌ C=Cc1cnc(Cl)nc1 + ClCl | reverse of the chlorination of the aromatic ring | 1.295 | 1.263 |
| CC(Cl)c1cnc(Cl)nc1 ⇌ C=Cc1cnc(Cl)nc1 + Cl | reverse of the addition of hydrogen chloride to the C=C bond | 0.583 | 0.116 |
| Clc1ncc(C2CC=CCC2)cn1 ⇌ C=Cc1cnc(Cl)nc1 + C=CC=C | reverse of the Diels-Alder reaction with 1,3-butadiene | 1.658 | 1.015 |
| ClCCc1cnc(Cl)nc1 ⇌ C=Cc1cnc(Cl)nc1 + Cl | reverse of the addition of hydrogen chloride to the C=C bond | 0.553 | 0.087 |
| CCc1cnc(Cl)nc1 ⇌ C=Cc1cnc(Cl)nc1 + [H][H] | reverse of the hydrogenation of the C=C bond | 1.259 | 0.890 |
| CC(Br)c1cnc(N)nc1 ⇌ C=Cc1cnc(N)nc1 + Br | reverse of the addition of hydrogen bromide to the C=C bond | 0.694 | 0.225 |
| C=Cc1cnc(N)nc1Cl + Cl ⇌ C=Cc1cnc(N)nc1 + ClCl | reverse of the chlorination of the aromatic ring | 1.341 | 1.315 |
| Nc1ncc(CCCl)cn1 ⇌ C=Cc1cnc(N)nc1 + Cl | reverse of the addition of hydrogen chloride to the C=C bond | 0.546 | 0.098 |
| Nc1ncc(C2CC=CCC2)cn1 ⇌ C=Cc1cnc(N)nc1 + C=CC=C | reverse of the Diels-Alder reaction with 1,3-butadiene | 1.620 | 0.976 |
| CC(O)c1cnc(N)nc1 ⇌ C=Cc1cnc(N)nc1 + O | reverse of the addition of water to the C=C bond | 0.409 | -0.079 |
| Nc1ncc(C(Br)CBr)cn1 ⇌ C=Cc1cnc(N)nc1 + BrBr | reverse of the addition of bromine to the C=C bond | 1.130 | 0.635 |
| Nc1ncc(CCO)cn1 ⇌ C=Cc1cnc(N)nc1 + O | reverse of the addition of water to the C=C bond | 0.307 | -0.177 |
| C=Cc1cnc(N)nc1[N+](=O)[O-] + O ⇌ C=Cc1cnc(N)nc1 + O[N+](=O)[O-] | reverse of the nitration of the aromatic ring with nitric acid | 1.114 | 1.065 |